**Effects of one substituent (calculated, isolated molecules, 298.15 K, from a machine-learned potential, ±0.6 kcal/mol)**

Deprotonation enthalpy

| substituent | molecule | product | deprotonation enthalpy (kcal/mol) |
| --- | --- | --- | --- |
| nitro | CC(CCCc1ccccc1)[N+](=O)[O-] | C[C-](CCCc1ccccc1)[N+](=O)[O-] | 354.3 |
| formyl | CC(C=O)CCCc1ccccc1 | C[C-](C=O)CCCc1ccccc1 | 359.6 |
| methylsulfonyl | CC(CCCc1ccccc1)S(C)(=O)=O | C[C-](CCCc1ccccc1)S(C)(=O)=O | 365.0 |
| acetyl | CC(=O)C(C)CCCc1ccccc1 | CC(=O)[C-](C)CCCc1ccccc1 | 365.4 |
| cyano | CC(C#N)CCCc1ccccc1 | C[C-](C#N)CCCc1ccccc1 | 372.0 |

Hydrogenation of the C=O bond with [H][H]

| substituent | molecule | product | reaction enthalpy (kcal/mol) |
| --- | --- | --- | --- |
| chloro | N#CC(O)CC(=O)CCl | N#CC(O)CC(O)CCl | -17.8 |
| methoxy | COCC(=O)CC(O)C#N | COCC(O)CC(O)C#N | -17.1 |
| 4-methoxyphenyl | COc1ccc(CC(=O)CC(O)C#N)cc1 | COc1ccc(CC(O)CC(O)C#N)cc1 | -15.8 |
| H | CC(=O)CC(O)C#N | CC(O)CC(O)C#N | -15.4 |
| propargyl | C#CCCC(=O)CC(O)C#N | C#CCCC(O)CC(O)C#N | -14.2 |